**Conformers, computed (gas phase, atoms numbered as in the SMILES, hydrogens last, machine-learned potential, ±0.4 kJ/mol)**

COc1ccc([C@H]2C(=O)OC[C@H]2O)cc1:

conformer	shape	ΔE (kJ/mol)
1	C1-O2-C3-C4 -178°; C5-C6-C7-C8 154°; C11-C12-O13-H25 158°	0.00
2	C1-O2-C3-C4 0°; C5-C6-C7-C8 149°; C11-C12-O13-H25 159°	0.92
3	C1-O2-C3-C4 1°; C5-C6-C7-C8 -21°; C11-C12-O13-H25 74°	6.20
4	C1-O2-C3-C4 178°; C5-C6-C7-C8 -25°; C11-C12-O13-H25 77°	6.61
5	C1-O2-C3-C4 -179°; C5-C6-C7-C8 144°; C11-C12-O13-H25 -68°	13.40

COc1ccc([C@H]2COC(=O)[C@@H]2C#N)cc1:

conformer	shape	ΔE (kJ/mol)
1	C1-O2-C3-C4 -179°; C5-C6-C7-C8 -53°	0.00
2	C1-O2-C3-C4 0°; C5-C6-C7-C8 -55°	1.02
3	C1-O2-C3-C4 -1°; C5-C6-C7-C8 -123°	3.41
4	C1-O2-C3-C4 -179°; C5-C6-C7-C8 -117°	4.72

COc1ccc([C@H]2COC(=O)[C@H]2C)cc1:

conformer	shape	ΔE (kJ/mol)
1	C1-O2-C3-C4 180°; C5-C6-C7-C8 143°	0.00
2	C1-O2-C3-C4 179°; C5-C6-C7-C8 -40°	0.49
3	C1-O2-C3-C4 -179°; C5-C6-C7-C8 -179°	7.20

COc1ccc([C@H]2COC(=O)[C@@H]2F)cc1:

conformer	shape	ΔE (kJ/mol)
1	C1-O2-C3-C4 -179°; C5-C6-C7-C8 -56°	0.00
2	C1-O2-C3-C4 180°; C5-C6-C7-C8 150°	0.62
3	C1-O2-C3-C4 179°; C5-C6-C7-C8 122°	0.72
4	C1-O2-C3-C4 1°; C5-C6-C7-C8 149°	1.38
5	C1-O2-C3-C4 179°; C5-C6-C7-C8 39°	2.13

COc1ccc([C@H]2COC(=O)[C@@H]2NC(C)=O)cc1:

conformer	shape	ΔE (kJ/mol)
1	C1-O2-C3-C4 180°; C5-C6-C7-C8 73°; C10-C12-N13-C14 124°; C12-N13-C14-C15 -172°	0.00
2	C1-O2-C3-C4 179°; C5-C6-C7-C8 -107°; C10-C12-N13-C14 125°; C12-N13-C14-C15 -173°	1.85
3	C1-O2-C3-C4 0°; C5-C6-C7-C8 105°; C10-C12-N13-C14 140°; C12-N13-C14-C15 -171°	2.03
4	C1-O2-C3-C4 0°; C5-C6-C7-C8 -61°; C10-C12-N13-C14 144°; C12-N13-C14-C15 -172°	2.23
5	C1-O2-C3-C4 1°; C5-C6-C7-C8 100°; C10-C12-N13-C14 133°; C12-N13-C14-C15 -169°	2.43

CP(C)[C@H]1C(=O)OC[C@H]1C(=O)O:

conformer	shape	ΔE (kJ/mol)
1	C1-P2-C4-C5 64°; C8-C9-C10-O11 18°; C9-C10-O12-H23 -176°	0.00
2	C1-P2-C4-C5 67°; C8-C9-C10-O11 -154°; C9-C10-O12-H23 175°	6.84
3	C1-P2-C4-C5 173°; C8-C9-C10-O11 -140°; C9-C10-O12-H23 175°	10.15
4	C1-P2-C4-C5 -25°; C8-C9-C10-O11 57°; C9-C10-O12-H23 -180°	12.27
5	C1-P2-C4-C5 -173°; C8-C9-C10-O11 20°; C9-C10-O12-H23 -179°	20.77